Tautomeric equilibria, computed (isolated molecules, 298.15 K, machine-learned potential, ±0.6 kcal/mol):

tautomer A	tautomer B	ΔH (A to B) (kcal/mol)	ΔG (A to B) (kcal/mol)
CC(=O)c1nc2ccc(C)cc2[nH]1	C=C(O)c1nc2cc(C)ccc2[nH]1	10.9	11.8
CC(=O)c1nc2ccc(C)cc2[nH]1	C=C(O)c1nc2ccc(C)cc2[nH]1	10.8	11.6
CC(=O)c1nc2ccc(C)cc2[nH]1	CC(=O)c1nc2cc(C)ccc2[nH]1	0.1	0.2
CC(=O)c1nc2ccc(C)cc2[nH]1	CC(=O)C1N=c2ccc(C)cc2=N1	35.1	35.4
CC(=O)c1nc2ccc(C3CC3)cc2[nH]1	C=C(O)C1N=c2ccc(C3CC3)cc2=N1	45.5	46.3
CC(=O)c1nc2ccc(C3CC3)cc2[nH]1	CC(=O)c1nc2cc(C3CC3)ccc2[nH]1	0.4	0.4
CC(=O)c1nc2ccc(C3CC3)cc2[nH]1	C=C(O)c1nc2ccc(C3CC3)cc2[nH]1	10.8	11.6
CC(=O)c1nc2ccc(C3CC3)cc2[nH]1	CC(=O)C1N=c2ccc(C3CC3)cc2=N1	35.3	35.1
CC(=O)c1nc2ccc(C=O)cc2[nH]1	C=C(O)C1N=c2ccc(C=O)cc2=N1	48.0	48.7
CC(=O)c1nc2ccc(C=O)cc2[nH]1	C=C(O)C1=Nc2cc(=CO)ccc2=N1	38.5	39.5
CC(=O)c1nc2ccc(C=O)cc2[nH]1	C=C(O)c1nc2cc(C=O)ccc2[nH]1	10.2	11.0
CC(=O)c1nc2ccc(C=O)cc2[nH]1	CC(O)=C1N=c2ccc(C=O)cc2=N1	22.2	22.8
CC(=O)c1nc2ccc(CN)cc2[nH]1	C=C(O)c1nc2ccc(CN)cc2[nH]1	10.7	11.6
CC(=O)c1nc2ccc(CN)cc2[nH]1	CC(O)=C1N=c2ccc(CN)cc2=N1	22.3	23.1
CC(=O)c1nc2ccc(CN)cc2[nH]1	CC(=O)c1nc2cc(CN)ccc2[nH]1	0.2	0.3
CC(=O)c1nc2ccc(CN)cc2[nH]1	C=C(O)c1nc2cc(CN)ccc2[nH]1	11.0	11.8
CC(=O)c1nc2ccc(N(C)C)cc2[nH]1	C=C(O)c1nc2cc(N(C)C)ccc2[nH]1	11.8	12.7
CC(=O)c1nc2ccc(N(C)C)cc2[nH]1	CC(=O)C1N=c2ccc(N(C)C)cc2=N1	32.6	32.7
CC(=O)c1nc2ccc(N(C)C)cc2[nH]1	CC(O)=C1N=c2ccc(N(C)C)cc2=N1	21.0	22.0
CC(=O)c1nc2ccc(N(C)C)cc2[nH]1	CC(=O)c1nc2cc(N(C)C)ccc2[nH]1	0.6	1.0
CC(=O)c1nc2ccc(N)cc2[nH]1	C=C(O)c1nc2ccc(N)cc2[nH]1	11.1	11.9
CC(=O)c1nc2ccc(N)cc2[nH]1	CC(O)=C1N=c2ccc(N)cc2=N1	21.0	21.8
CC(=O)c1nc2ccc(N)cc2[nH]1	C=C(O)C1N=c2ccc(N)cc2=N1	43.3	44.1
CC(=O)c1nc2ccc(N)cc2[nH]1	CC(=O)C1N=c2ccc(N)cc2=N1	33.3	33.0